# Calculated bond lengths and angles of Cc1ccc([C@H]2CC[C@H](C#N)C2)cc1 (isolated molecules, atoms numbered as in the SMILES, hydrogens last)

bond: length (Å)
C1-C2: 1.502
C2:C3: 1.391
C3:C4: 1.392
C4:C5: 1.391
C5-C6: 1.505
C6-C7: 1.556
C7-C8: 1.537
C8-C9: 1.536
C9-C10: 1.466
C10#N11: 1.157
C9-C12: 1.533
C5:C13: 1.397
C13:C14: 1.387
C14:C2: 1.396
C12-C6: 1.539

angle: value (degrees)
C1-C2-C3: 121.2
C1-C2-C14: 120.8
C3-C2-C14: 118.0
C2-C3-C4: 121.0
C3-C4-C5: 121.0
C4-C5-C6: 121.0
C4-C5-C13: 117.9
C6-C5-C13: 121.0
C5-C6-C7: 114.8
C5-C6-C12: 113.2
C7-C6-C12: 104.7
C6-C7-C8: 106.4
C7-C8-C9: 104.3
C8-C9-C10: 110.6